Reaction energies, calculated (gas phase, 298.15 K, ±3 kJ/mol)

{"reaction": "CC(=O)CC(=O)NCS(C)(=O)=O + CN ⇌ CN=C(C)CC(=O)NCS(C)(=O)=O + O", "type": "imine formation with methylamine", "reaction_enthalpy_kj_per_mol": -9, "delta_g_kj_per_mol": -4}
{"reaction": "N#Cc1ccc(C(c2ccccc2)[N+](=O)[O-])cc1 + 3 [H][H] ⇌ N#Cc1ccc(C(N)c2ccccc2)cc1 + 2 O", "type": "reduction of the nitro group with hydrogen", "reaction_enthalpy_kj_per_mol": -449, "delta_g_kj_per_mol": -435}
{"reaction": "CC(=O)N=CO + ClCl ⇌ O=C(CCl)N=CO + Cl", "type": "chlorination of a saturated carbon", "reaction_enthalpy_kj_per_mol": -99, "delta_g_kj_per_mol": -97}